Weakest bonds of unstable molecules (computed, isolated molecules, 298.15 K, machine-learned potential, ±0.017 eV)

molecule	weakest bond	bond dissociation enthalpy (eV)
CCOOC	O-O	1.658